A relaxed molecule: calculated positions (Å); atoms in the order of the SMILES, hydrogens last

atom x y z
C1 1.11 -1.90 1.43
O2 1.88 -1.76 0.25
C3 1.86 -0.46 -0.26
N4 0.58 -0.08 -0.81
C5 -0.29 0.73 -0.16
O6 -0.09 1.20 0.94
C7 -1.58 1.03 -0.92
N8 -2.59 1.34 -0.01
Cl9 -1.13 2.40 -2.09
H10 1.25 -2.92 1.77
H11 1.44 -1.20 2.19
H12 0.05 -1.72 1.23
H13 2.10 0.28 0.52
H14 2.61 -0.43 -1.05
H15 0.33 -0.42 -1.72
H16 -1.87 0.23 -1.59
H17 -2.24 1.94 0.73
H18 -3.41 1.72 -0.44

Bonds of each atom but hydrogen, with their lengths:
C1: O2 1.42, H10 1.08, H11 1.08, H12 1.09
O2: C1 1.42, C3 1.40
C3: O2 1.40, N4 1.44, H13 1.10, H14 1.09
N4: C3 1.44, C5 1.35, H15 1.00
C5: N4 1.35, O6 1.21, C7 1.53
O6: C5 1.21
C7: C5 1.53, N8 1.39, Cl9 1.86, H16 1.08
N8: C7 1.39, H17 1.01, H18 1.00
Cl9: C7 1.86

Double bond: C5=O6

SMILES: COCNC(=O)[C@@H](N)Cl